Bond dissociation enthalpy by substituent (calculated, isolated molecules, 298.15 K, machine-learned potential, ±2 kJ/mol)

substituent: molecule | product | bond dissociation enthalpy (kJ/mol)
H: CC#CCc1ccccc1 | [C]#CC + [CH2]c1ccccc1 | 464
ethyl: CCCC#CCc1ccccc1 | [C]#CCCC + [CH2]c1ccccc1 | 465
ethynyl: C#CCC#CCc1ccccc1 | [C]#CCC#C + [CH2]c1ccccc1 | 468
phenyl: C(#CCc1ccccc1)Cc1ccccc1 | [C]#CCc1ccccc1 + [CH2]c1ccccc1 | 471
methylsulfonyl: CS(=O)(=O)CC#CCc1ccccc1 | [C]#CCS(C)(=O)=O + [CH2]c1ccccc1 | 481

acetamido: CC(=O)NC[SiH2]CO | CC(=O)N[CH][SiH2]CO + [H] | 376
dimethylphosphino: CP(C)C[SiH2]CO | CP(C)[CH][SiH2]CO + [H] | 389
allyl: C=CCC[SiH2]CO | C=CC[CH][SiH2]CO + [H] | 402
methylsulfonyl: CS(=O)(=O)C[SiH2]CO | CS(=O)(=O)[CH][SiH2]CO + [H] | 422
H: C[SiH2]CO | [CH2][SiH2]CO + [H] | 425

bromo: BrC1CCOCC1 | BrC1[CH]COCC1 + [H] | 408
tert-butyl: CC(C)(C)C1CCOCC1 | CC(C)(C)C1[CH]COCC1 + [H] | 418
dimethylamino: CN(C)C1CCOCC1 | CN(C)C1[CH]COCC1 + [H] | 420
vinyl: C=CC1CCOCC1 | C=CC1[CH]COCC1 + [H] | 422
cyano: N#CC1CCOCC1 | N#CC1[CH]COCC1 + [H] | 426